**Computed conformers (isolated molecules, atoms numbered as in the SMILES, hydrogens last, ±0.004 eV)**

**C=CC1=C[C@@H]1N**

conformer: shape | ΔE (eV)
1: C1-C2-C3-C4 175°; C4-C5-N6-H12 91° | 0.000
2: C1-C2-C3-C4 179°; C4-C5-N6-H12 -37° | 0.014
3: C1-C2-C3-C4 -5°; C4-C5-N6-H12 93° | 0.085
4: C1-C2-C3-C4 -1°; C4-C5-N6-H12 -38° | 0.094

13
C=CC1=C[C@@H]1N conformer 1, 0.000 eV
C 1.11 -0.50 -1.88
C -0.13 -0.74 -1.44
C -0.50 -0.48 -0.07
C -1.40 -0.41 0.88
C -0.01 0.03 1.23
N 0.37 1.42 1.36
H 1.86 -0.09 -1.22
H 1.39 -0.70 -2.91
H -0.89 -1.14 -2.10
H -2.43 -0.54 1.19
H 0.61 -0.60 1.85
H 0.25 1.74 2.32
H -0.23 2.00 0.78

13
C=CC1=C[C@@H]1N conformer 2, 0.014 eV
C -1.98 0.72 -0.64
C -0.97 1.24 0.07
C 0.13 0.44 0.53
C 1.27 0.34 1.16
C 0.78 -0.91 0.53
N 1.47 -1.47 -0.61
H -2.81 1.33 -0.97
H -2.00 -0.34 -0.88
H -0.96 2.29 0.31
H 2.07 0.80 1.71
H 0.37 -1.70 1.16
H 1.80 -0.72 -1.21
H 0.83 -2.03 -1.17

13
C=CC1=C[C@@H]1N conformer 3, 0.085 eV
C 1.62 -1.94 0.04
C 0.38 -1.45 0.05
C 0.07 -0.08 -0.29
C 0.47 1.13 -0.60
C -1.01 0.93 -0.42
N -1.74 1.36 0.76
H 2.47 -1.32 -0.22
H 1.81 -2.98 0.28
H -0.46 -2.08 0.30
H 1.27 1.82 -0.78
H -1.66 0.91 -1.29
H -2.12 2.28 0.62
H -1.11 1.41 1.55

13
C=CC1=C[C@@H]1N conformer 4, 0.094 eV
C -1.83 1.69 0.02
C -1.03 0.82 -0.61
C -0.26 -0.19 0.09
C 0.11 -0.76 1.21
C 0.76 -1.28 -0.02
N 2.17 -1.02 -0.25
H -1.92 1.69 1.09
H -2.39 2.43 -0.54
H -0.94 0.84 -1.68
H 0.07 -0.81 2.28
H 0.47 -2.25 -0.41
H 2.41 -0.09 0.06
H 2.38 -1.07 -1.24

**C=CC1=C[C@@H]1S(C)(=O)=O**

1: C1-C2-C3-C4 174°; C4-C5-S6-C7 91° | 0.000
2: C1-C2-C3-C4 175°; C4-C5-S6-C7 -31° | 0.056
3: C1-C2-C3-C4 -2°; C4-C5-S6-C7 82° | 0.117
4: C1-C2-C3-C4 13°; C4-C5-S6-C7 -133° | 0.129

17
C=CC1=C[C@@H]1S(C)(=O)=O conformer 1, 0.000 eV
C 0.36 0.84 2.75
C 1.27 1.17 1.82
C 1.25 0.55 0.52
C 1.64 0.38 -0.70
C 0.55 -0.53 -0.23
S -1.14 -0.22 -0.67
C -1.37 -1.11 -2.18
O -1.28 1.18 -0.95
O -1.96 -0.84 0.33
H -0.40 0.10 2.53
H 0.36 1.31 3.72
H 2.02 1.92 2.00
H 2.26 0.63 -1.54
H 0.72 -1.58 -0.00
H -1.18 -2.16 -2.00
H -2.41 -0.96 -2.46
H -0.71 -0.70 -2.94

17
C=CC1=C[C@@H]1S(C)(=O)=O conformer 2, 0.056 eV
C -1.70 -1.87 -0.21
C -1.28 -1.36 0.95
C -0.01 -0.70 1.05
C 0.91 -0.01 1.67
C 1.22 -0.40 0.26
S 1.17 0.75 -1.08
C -0.08 1.92 -0.61
O 0.69 0.05 -2.24
O 2.42 1.45 -1.15
H -1.08 -1.79 -1.10
H -2.65 -2.37 -0.30
H -1.89 -1.42 1.84
H 1.30 0.47 2.54
H 1.94 -1.18 0.01
H 0.22 2.44 0.29
H -0.14 2.61 -1.45
H -1.03 1.41 -0.48

17
C=CC1=C[C@@H]1S(C)(=O)=O conformer 3, 0.117 eV
C -1.73 -0.77 2.89
C -0.99 -1.12 1.84
C -0.15 -0.19 1.14
C 0.34 1.00 0.92
C 0.84 -0.08 0.02
S 0.20 -0.22 -1.63
C 1.12 0.97 -2.56
O 0.55 -1.53 -2.12
O -1.18 0.20 -1.61
H -1.73 0.25 3.26
H -2.36 -1.48 3.40
H -1.00 -2.14 1.47
H 0.41 2.04 1.15
H 1.84 -0.50 0.09
H 2.17 0.73 -2.49
H 0.90 1.96 -2.17
H 0.78 0.88 -3.59

17
C=CC1=C[C@@H]1S(C)(=O)=O conformer 4, 0.129 eV
C -2.34 0.52 -1.91
C -1.07 0.63 -1.50
C -0.32 -0.48 -0.97
C -0.13 -1.74 -0.74
C 0.94 -0.83 -0.23
S 1.01 -0.58 1.52
C 1.16 1.17 1.70
O 2.23 -1.17 2.00
O -0.25 -0.97 2.08
H -2.86 -0.43 -1.86
H -2.87 1.37 -2.30
H -0.56 1.59 -1.54
H -0.42 -2.77 -0.82
H 1.92 -0.78 -0.69
H 2.06 1.51 1.19
H 1.23 1.36 2.77
H 0.27 1.64 1.29